Calculated geometry and vibrations (isolated molecules, Å, at the energy minimum)

CNc1cccc([Si](C)(C)C)c1, C10H17NSi

29
CNc1cccc([Si](C)(C)C)c1
C -2.62 0.04 0.50
H -3.70 0.00 0.54
C 2.73 -1.13 1.56
H 2.26 2.07 2.01
H 3.77 -0.10 -1.34
C -0.51 0.29 1.65
H 2.33 0.65 -2.01
H 3.82 -1.11 1.58
C 0.19 0.13 0.44
H -2.42 0.36 2.60
H 2.38 -0.97 2.58
C 2.63 1.87 1.00
H 2.41 -2.12 1.25
C -1.89 0.24 1.67
N -2.64 -0.26 -1.92
C -0.55 -0.07 -0.73
C -4.03 -0.66 -1.91
C 2.68 -0.11 -1.32
H 2.25 2.66 0.35
H 3.72 1.93 1.02
H 0.03 0.45 2.57
H -4.65 0.14 -1.51
C -1.95 -0.11 -0.72
H 2.36 -1.09 -1.70
Si 2.06 0.19 0.41
H -4.34 -0.84 -2.94
H -0.04 -0.18 -1.68
H -2.08 -0.70 -2.64
H -4.21 -1.57 -1.33

Harmonic vibrations (cm^-1): 18, 69, 98, 108, 155, 171, 177, 182, 186, 192, 199, 237, 255, 259, 289, 366, 423, 443, 484, 573, 619, 630, 675, 700, 700, 705, 710, 768, 771, 790, 848, 861, 864, 884, 890, 895, 983, 1006, 1090, 1106, 1144, 1154, 1184, 1195, 1275, 1286, 1287, 1294, 1345, 1353, 1414, 1457, 1459, 1461, 1467, 1469, 1470, 1478, 1495, 1514, 1527, 1541, 1626, 1644, 2997, 3026, 3026, 3026, 3081, 3107, 3108, 3109, 3111, 3113, 3113, 3136, 3145, 3160, 3185, 3208, 3617
Zero-point energy: 6.707 eV
Entropy at 298.15 K (vibrations below 60 cm^-1 counted as 60): 503.0 J/(mol K)
Rotational constants (GHz): 1.539, 0.436, 0.382

S/C=C\OCCCl, C4H7ClOS

14
S/C=C\OCCCl
Cl 1.66 3.07 -0.38
H -1.18 -2.16 2.01
C 1.24 1.35 -0.23
C -0.88 -0.62 0.63
S -0.27 -3.24 0.05
H 1.97 0.78 -0.80
O -0.51 -0.25 -0.63
H -0.22 1.37 -1.80
H -0.87 1.75 -0.21
H -1.24 0.16 1.29
C -0.83 -1.90 1.02
H 1.32 1.08 0.83
C -0.16 1.12 -0.75
H -0.03 -2.52 -1.05

Harmonic vibrations (cm^-1): 25, 73, 102, 159, 223, 250, 324, 402, 486, 660, 706, 742, 791, 796, 884, 950, 1025, 1071, 1080, 1144, 1224, 1269, 1290, 1334, 1376, 1415, 1499, 1515, 1684, 2718, 3045, 3096, 3132, 3165, 3166, 3228
Zero-point energy: 2.855 eV
Entropy at 298.15 K (vibrations below 60 cm^-1 counted as 60): 391.0 J/(mol K)
Rotational constants (GHz): 5.959, 0.558, 0.548

ClCNc1cnc(Oc2ccno2)nn1, C7H6ClN5O2

21
ClCNc1cnc(Oc2ccno2)nn1
H 1.24 2.27 0.98
C 0.36 4.32 1.36
N -1.98 -0.38 -0.60
O -1.61 1.70 0.13
N 0.22 0.28 0.03
H 2.36 -2.66 -0.77
H 1.16 4.94 1.74
C 1.66 -3.48 -0.67
C -0.13 -1.84 -0.74
H -0.31 -3.81 -1.17
C -0.87 2.73 0.60
N 0.37 -3.07 -1.11
H -2.20 -2.30 -1.27
C 0.41 2.95 0.98
H 1.98 -4.35 -1.22
N 0.70 -0.94 -0.27
C -1.06 0.49 -0.15
N -0.83 4.85 1.23
C -1.51 -1.55 -0.89
Cl 1.69 -3.96 1.07
O -1.63 3.81 0.73

Harmonic vibrations (cm^-1): 30, 36, 56, 65, 114, 124, 233, 288, 304, 332, 362, 393, 433, 517, 537, 575, 626, 635, 648, 686, 696, 756, 798, 806, 819, 885, 912, 925, 947, 954, 995, 1035, 1053, 1067, 1139, 1157, 1223, 1243, 1289, 1310, 1339, 1351, 1384, 1403, 1455, 1488, 1529, 1534, 1601, 1636, 1647, 3134, 3161, 3211, 3253, 3340, 3612
Zero-point energy: 3.910 eV
Entropy at 298.15 K (vibrations below 60 cm^-1 counted as 60): 475.2 J/(mol K)
Rotational constants (GHz): 1.425, 0.227, 0.204

[SiH3]c1ccccn1, C5H7NSi

14
[SiH3]c1ccccn1
H 0.14 2.08 2.47
H -0.91 -2.40 -1.96
C 1.04 1.45 0.63
H 0.07 -0.61 -3.24
N 1.06 0.63 -0.42
H -1.65 0.35 2.33
C 0.10 1.39 1.64
C -0.90 -0.44 0.48
H -1.66 -1.20 0.38
Si 0.20 -1.42 -2.01
H 1.49 -2.13 -2.02
C 0.09 -0.31 -0.50
H 1.83 2.19 0.66
C -0.90 0.42 1.57

Harmonic vibrations (cm^-1): 94, 149, 184, 395, 397, 421, 624, 646, 658, 729, 761, 786, 917, 939, 959, 966, 984, 1005, 1017, 1065, 1108, 1160, 1179, 1253, 1300, 1455, 1489, 1609, 1623, 2245, 2266, 2268, 3173, 3183, 3197, 3210
Zero-point energy: 2.815 eV
Entropy at 298.15 K (vibrations below 60 cm^-1 counted as 60): 343.7 J/(mol K)
Rotational constants (GHz): 5.544, 1.558, 1.234

C=CC/C=C/CBr, C6H9Br

16
C=CC/C=C/CBr
H 1.16 -1.79 -0.59
C 0.03 -0.02 -0.58
H -3.01 1.16 1.41
H -0.87 -1.51 0.64
H -0.15 0.38 2.20
H 2.26 -0.98 -2.74
C -1.04 -0.46 0.37
H -2.05 1.74 2.89
Br 3.84 -0.22 -1.01
C 2.10 -0.31 -1.90
C -2.09 1.13 1.99
C -1.06 0.38 1.61
H 1.90 0.70 -2.27
H -2.02 -0.40 -0.11
C 1.06 -0.78 -0.96
H -0.04 1.00 -0.95

Harmonic vibrations (cm^-1): 34, 82, 106, 132, 225, 308, 363, 398, 503, 623, 659, 831, 868, 910, 939, 949, 990, 1021, 1071, 1100, 1127, 1187, 1234, 1253, 1300, 1322, 1330, 1362, 1457, 1481, 1486, 1690, 1716, 3030, 3078, 3102, 3140, 3143, 3156, 3157, 3174, 3237
Zero-point energy: 3.613 eV
Entropy at 298.15 K (vibrations below 60 cm^-1 counted as 60): 392.4 J/(mol K)
Rotational constants (GHz): 5.081, 0.507, 0.477

C=CC/C=C\CBr, C6H9Br

16
C=CC/C=C\CBr
H 0.80 0.19 -2.79
C -0.17 0.01 1.59
H 0.84 -1.20 -0.62
H -1.01 1.79 -2.70
H 1.14 1.46 0.89
C -0.59 1.38 -1.79
H -0.33 0.56 2.51
C 0.68 0.51 0.68
H -1.02 1.71 -0.85
C 1.06 -0.13 -0.62
Br -0.16 -2.65 2.60
H -1.95 -1.16 1.78
C -0.92 -1.26 1.44
H 2.14 -0.06 -0.74
C 0.41 0.50 -1.83
H -0.90 -1.67 0.44

Harmonic vibrations (cm^-1): 20, 33, 130, 136, 275, 309, 410, 517, 551, 579, 657, 785, 876, 901, 941, 961, 990, 1004, 1025, 1067, 1111, 1164, 1234, 1242, 1285, 1326, 1348, 1432, 1452, 1483, 1508, 1689, 1706, 3033, 3067, 3116, 3147, 3154, 3158, 3174, 3188, 3242
Zero-point energy: 3.622 eV
Entropy at 298.15 K (vibrations below 60 cm^-1 counted as 60): 387.7 J/(mol K)
Rotational constants (GHz): 5.143, 0.604, 0.596